## Vibrations (computed, isolated molecules, harmonic)

### O=C(O)[C@@H]1O[C@@H]2O[C@@]21S(=O)(=O)N[C@H]1CC[C@@]2(F)CNCC[C@@H]2C1, C13H19FN2O6S

Vibrational wavenumbers, cm⁻¹: 26, 45, 52, 58, 77, 90, 112, 143, 153, 160, 175, 188, 209, 234, 272, 279, 304, 312, 326, 353, 360, 375, 394, 430, 437, 456, 462, 474, 501, 535, 561, 573, 589, 621, 637, 668, 684, 695, 718, 738, 771, 793, 831, 852, 869, 888, 910, 920, 928, 937, 959, 961, 966, 981, 1009, 1018, 1020, 1029, 1060, 1070, 1091, 1106, 1117, 1146, 1163, 1167, 1182, 1190, 1195, 1208, 1210, 1217, 1233, 1252, 1258, 1275, 1310, 1315, 1329, 1338, 1356, 1363, 1375, 1384, 1391, 1392, 1399, 1402, 1407, 1417, 1418, 1446, 1466, 1477, 1484, 1488, 1494, 1499, 1504, 1507, 1832, 3027, 3029, 3031, 3035, 3045, 3054, 3054, 3079, 3084, 3090, 3092, 3093, 3102, 3106, 3141, 3267, 3516, 3586, 3699
Zero-point energy: 9.186 eV
Entropy at 298.15 K (vibrations below 60 cm^-1 counted as 60): 615.5 J/(mol K)
Rotational constants (GHz): 0.372, 0.227, 0.177

### CC(=O)Nc1cccc(O)n1, C7H8N2O2

Vibrational wavenumbers, cm⁻¹: 22, 58, 82, 163, 216, 261, 298, 345, 452, 465, 501, 548, 564, 573, 641, 676, 685, 753, 807, 817, 897, 932, 1005, 1009, 1014, 1047, 1058, 1095, 1159, 1223, 1252, 1286, 1340, 1370, 1405, 1458, 1481, 1498, 1511, 1569, 1641, 1670, 1765, 3057, 3134, 3165, 3198, 3231, 3268, 3632, 3800
Zero-point energy: 4.035 eV
Entropy at 298.15 K (vibrations below 60 cm^-1 counted as 60): 415.3 J/(mol K)
Rotational constants (GHz): 2.764, 0.637, 0.519

### COC(=O)c1nc(-c2ccccc2)co1, C11H9NO3

Vibrational wavenumbers, cm⁻¹: 20, 45, 76, 84, 124, 157, 177, 214, 282, 316, 322, 406, 424, 428, 504, 553, 626, 640, 691, 696, 704, 769, 798, 803, 827, 858, 937, 959, 973, 991, 1008, 1014, 1018, 1048, 1098, 1102, 1161, 1174, 1186, 1198, 1200, 1233, 1281, 1312, 1332, 1366, 1400, 1480, 1486, 1498, 1507, 1523, 1588, 1611, 1636, 1663, 1798, 3068, 3152, 3177, 3186, 3187, 3196, 3207, 3213, 3296
Zero-point energy: 4.960 eV
Entropy at 298.15 K (vibrations below 60 cm^-1 counted as 60): 472.6 J/(mol K)
Rotational constants (GHz): 1.754, 0.280, 0.242

### C[C@@](NN)(Oc1nc(C(=O)Oc2cc(NN)ccn2)no1)[N+](=O)[O-], C10H12N8O6

Vibrational wavenumbers, cm⁻¹: 24, 44, 59, 63, 72, 74, 82, 87, 134, 144, 151, 183, 200, 216, 225, 240, 256, 282, 304, 325, 342, 354, 363, 383, 388, 396, 425, 457, 471, 487, 510, 516, 591, 598, 632, 653, 675, 682, 713, 727, 745, 754, 788, 800, 807, 827, 838, 848, 859, 889, 918, 928, 960, 984, 996, 1004, 1016, 1032, 1090, 1126, 1132, 1157, 1167, 1173, 1205, 1215, 1294, 1312, 1338, 1342, 1358, 1370, 1379, 1384, 1422, 1433, 1458, 1485, 1494, 1498, 1536, 1544, 1574, 1611, 1627, 1640, 1662, 1678, 1690, 1846, 3081, 3171, 3186, 3190, 3202, 3232, 3466, 3489, 3519, 3573, 3600, 3628
Zero-point energy: 7.135 eV
Entropy at 298.15 K (vibrations below 60 cm^-1 counted as 60): 639.5 J/(mol K)
Rotational constants (GHz): 0.296, 0.258, 0.177

### N#C[C@@H](N)C(=O)OCCN, C5H9N3O2

Vibrational wavenumbers, cm⁻¹: 17, 63, 69, 132, 147, 200, 232, 238, 256, 318, 324, 414, 436, 497, 582, 668, 793, 840, 848, 871, 917, 939, 982, 1018, 1112, 1144, 1151, 1205, 1209, 1269, 1284, 1340, 1348, 1392, 1419, 1453, 1505, 1509, 1645, 1664, 1819, 2281, 2999, 3076, 3079, 3089, 3142, 3514, 3518, 3600, 3614
Zero-point energy: 4.165 eV
Entropy at 298.15 K (vibrations below 60 cm^-1 counted as 60): 437.0 J/(mol K)
Rotational constants (GHz): 2.101, 0.813, 0.635

### C[S@@](=O)N[C@H](C(=O)O)c1ccc(Cl)cc1, C9H10ClNO3S

Vibrational wavenumbers, cm⁻¹: 25, 38, 51, 62, 80, 122, 147, 175, 227, 233, 275, 328, 343, 358, 399, 414, 431, 482, 507, 548, 564, 635, 642, 666, 702, 712, 732, 760, 833, 845, 860, 886, 947, 963, 969, 986, 1001, 1035, 1106, 1120, 1125, 1142, 1184, 1195, 1230, 1273, 1309, 1320, 1339, 1360, 1382, 1440, 1448, 1457, 1468, 1530, 1625, 1646, 1811, 3011, 3052, 3158, 3167, 3184, 3194, 3213, 3214, 3499, 3772
Zero-point energy: 5.019 eV
Entropy at 298.15 K (vibrations below 60 cm^-1 counted as 60): 517.1 J/(mol K)
Rotational constants (GHz): 0.763, 0.272, 0.228